Reaction energies (computed, gas phase, 298.15 K, ±0.03 eV):

{"reaction": "CS(=O)(=O)C(=S)CCC#N + ClCl -> CS(=O)(=O)C(=S)CC(Cl)C#N + Cl", "type": "chlorination of a saturated carbon", "reaction_enthalpy_ev": -0.996, "gibbs_energy_of_reaction_ev": -0.970}
{"reaction": "CS(=O)(=O)C(=S)CCC#N + C -> CCCC#N + CS(=O)(=O)C=S", "type": "exchange of groups with methane", "reaction_enthalpy_ev": 0.331, "gibbs_energy_of_reaction_ev": 0.209}
{"reaction": "CS(=O)(=O)C(=S)CCC#N + ClCl -> N#CCCC(=S)S(=O)(=O)CCl + Cl", "type": "chlorination of a saturated carbon", "reaction_enthalpy_ev": -0.910, "gibbs_energy_of_reaction_ev": -0.891}
{"reaction": "CS(=O)(=O)C(=S)CCC#N + O -> CS(=O)(=O)C(=S)CCC(N)=O", "type": "addition of water to the C≡N bond", "reaction_enthalpy_ev": -0.885, "gibbs_energy_of_reaction_ev": -0.373}